# Conformers of O=C(Cc1cccs1)[C@@H](O)[C@H]1CO1, computed (gas phase, atoms numbered as in the SMILES, hydrogens last, machine-learned potential, ±0.4 kJ/mol)

conformer: shape, energy above the lowest (kJ/mol)
- 1: O1-C2-C3-C4 111°; C2-C3-C4-C5 116°; O1-C2-C9-O10 171°; C2-C9-O10-H20 83°; C2-C9-C11-C12 -162°; hydrogen bond O10-H···O13 2.17 Å, 0.00
- 2: O1-C2-C3-C4 106°; C2-C3-C4-C5 -60°; O1-C2-C9-O10 171°; C2-C9-O10-H20 85°; C2-C9-C11-C12 -161°; hydrogen bond O10-H···O13 2.17 Å, 0.18
- 3: O1-C2-C3-C4 148°; C2-C3-C4-C5 97°; O1-C2-C9-O10 -15°; C2-C9-O10-H20 17°; C2-C9-C11-C12 -38°; hydrogen bond O10-H···O1 2.02 Å, 0.36
- 4: O1-C2-C3-C4 106°; C2-C3-C4-C5 -58°; O1-C2-C9-O10 -21°; C2-C9-O10-H20 22°; C2-C9-C11-C12 -36°; hydrogen bond O10-H···O1 2.07 Å, 3.69
- 5: O1-C2-C3-C4 -38°; C2-C3-C4-C5 92°; O1-C2-C9-O10 -17°; C2-C9-O10-H20 18°; C2-C9-C11-C12 -32°; hydrogen bond O10-H···O1 2.04 Å, 5.00